## Conformers of Cl[C@@H]1CCC[C@@H](O[C@H]2CC[C@@H]3CCOCC[C@H]3C2)C1 (computed, gas phase, atoms numbered as in the SMILES, hydrogens last, from a machine-learned potential, ±0.1 kcal/mol)

{"conformer": "1", "shape": "C5-C6-O7-C8 -154°; C6-O7-C8-C9 82°; Cl1 on C2 axial; O7 on C6 equatorial; O7 on C8 equatorial; C12 on C11 equatorial; C16 on C17 equatorial", "delta_e_kcal_per_mol": 0.00}
{"conformer": "2", "shape": "C5-C6-O7-C8 -118°; C6-O7-C8-C9 164°; Cl1 on C2 axial; O7 on C6 equatorial; O7 on C8 equatorial; C12 on C11 equatorial; C16 on C17 equatorial", "delta_e_kcal_per_mol": 0.21}
{"conformer": "3", "shape": "C5-C6-O7-C8 -72°; C6-O7-C8-C9 112°; Cl1 on C2 axial; O7 on C6 equatorial; O7 on C8 equatorial; C12 on C11 equatorial; C16 on C17 equatorial", "delta_e_kcal_per_mol": 0.67}
{"conformer": "4", "shape": "C5-C6-O7-C8 -128°; C6-O7-C8-C9 -60°; Cl1 on C2 axial; O7 on C6 equatorial; O7 on C8 equatorial; C12 on C11 equatorial; C16 on C17 equatorial", "delta_e_kcal_per_mol": 1.65}
{"conformer": "5", "shape": "C5-C6-O7-C8 65°; C6-O7-C8-C9 115°; Cl1 on C2 axial; O7 on C6 equatorial; O7 on C8 equatorial; C12 on C11 equatorial; C16 on C17 equatorial", "delta_e_kcal_per_mol": 2.65}